Calculated conformers (gas phase, atoms numbered as in the SMILES, hydrogens last, ±0.4 kJ/mol):

CP(C)[C@]1(C(=O)N[C@H]2CCNc3cncnc32)CN[C@H]2CC[C@@H]21

{"conformer": "1", "shape": "C1-P2-C4-C5 52°; P2-C4-C5-O6 -86°; C4-C5-N7-C8 172°; C5-N7-C8-C9 74°", "relative_energy_kj_per_mol": 0.0}
{"conformer": "2", "shape": "C1-P2-C4-C5 -50°; P2-C4-C5-O6 -85°; C4-C5-N7-C8 172°; C5-N7-C8-C9 74°", "relative_energy_kj_per_mol": 0.2}
{"conformer": "3", "shape": "C1-P2-C4-C5 52°; P2-C4-C5-O6 -86°; C4-C5-N7-C8 168°; C5-N7-C8-C9 79°", "relative_energy_kj_per_mol": 6.9}

CP(C)[C@]1(C(=O)N[C@H]2CCNc3cncnc32)CN[C@@H]2CC[C@@H]21

{"conformer": "1", "shape": "C1-P2-C4-C5 40°; P2-C4-C5-O6 32°; C4-C5-N7-C8 177°; C5-N7-C8-C9 75°; hydrogen bond N7-H···N19 2.00 Å", "relative_energy_kj_per_mol": 0.0}
{"conformer": "2", "shape": "C1-P2-C4-C5 -58°; P2-C4-C5-O6 -93°; C4-C5-N7-C8 -175°; C5-N7-C8-C9 -70°", "relative_energy_kj_per_mol": 2.1}
{"conformer": "3", "shape": "C1-P2-C4-C5 -162°; P2-C4-C5-O6 130°; C4-C5-N7-C8 173°; C5-N7-C8-C9 79°", "relative_energy_kj_per_mol": 8.5}
{"conformer": "4", "shape": "C1-P2-C4-C5 175°; P2-C4-C5-O6 33°; C4-C5-N7-C8 175°; C5-N7-C8-C9 75°; hydrogen bond N7-H···N19 2.02 Å", "relative_energy_kj_per_mol": 14.8}

CP(C)C1(C(=O)Nc2nccc3nnc(CN)cc23)CCCC1

{"conformer": "1", "shape": "C1-P2-C4-C5 -73°; P2-C4-C5-O6 128°; C4-C5-N7-C8 174°; C5-N7-C8-N9 -128°; N14-C15-C16-N17 170°", "relative_energy_kj_per_mol": 0.0}
{"conformer": "2", "shape": "C1-P2-C4-C5 52°; P2-C4-C5-O6 87°; C4-C5-N7-C8 168°; C5-N7-C8-N9 -125°; N14-C15-C16-N17 -160°", "relative_energy_kj_per_mol": 0.4}
{"conformer": "3", "shape": "C1-P2-C4-C5 168°; P2-C4-C5-O6 -141°; C4-C5-N7-C8 162°; C5-N7-C8-N9 -128°; N14-C15-C16-N17 -58°", "relative_energy_kj_per_mol": 4.4}
{"conformer": "4", "shape": "C1-P2-C4-C5 167°; P2-C4-C5-O6 -135°; C4-C5-N7-C8 164°; C5-N7-C8-N9 -125°; N14-C15-C16-N17 -155°", "relative_energy_kj_per_mol": 4.9}
{"conformer": "5", "shape": "C1-P2-C4-C5 55°; P2-C4-C5-O6 90°; C4-C5-N7-C8 -167°; C5-N7-C8-N9 126°; N14-C15-C16-N17 159°", "relative_energy_kj_per_mol": 7.2}

CP(C)[C@]1(C(=O)O)C[C@H]2NCC[C@]21C(=O)Oc1cnns1

{"conformer": "1", "shape": "C1-P2-C4-C5 -35°; P2-C4-C5-O6 -90°; C4-C5-O7-H28 -176°; C12-C13-C14-O15 -99°; C13-C14-O16-C17 178°", "relative_energy_kj_per_mol": 0.0}
{"conformer": "2", "shape": "C1-P2-C4-C5 67°; P2-C4-C5-O6 88°; C4-C5-O7-H28 177°; C12-C13-C14-O15 95°; C13-C14-O16-C17 176°", "relative_energy_kj_per_mol": 1.6}
{"conformer": "3", "shape": "C1-P2-C4-C5 -32°; P2-C4-C5-O6 -85°; C4-C5-O7-H28 -177°; C12-C13-C14-O15 -91°; C13-C14-O16-C17 -179°", "relative_energy_kj_per_mol": 6.5}
{"conformer": "4", "shape": "C1-P2-C4-C5 160°; P2-C4-C5-O6 -124°; C4-C5-O7-H28 180°; C12-C13-C14-O15 -119°; C13-C14-O16-C17 171°", "relative_energy_kj_per_mol": 17.2}

CP(C)[C@]1(C(=O)O)C[C@H]2NCC[C@@]21C(=O)Oc1cnns1

{"conformer": "1", "shape": "C1-P2-C4-C5 50°; P2-C4-C5-O6 83°; C4-C5-O7-H28 180°; C12-C13-C14-O15 176°; C13-C14-O16-C17 178°", "relative_energy_kj_per_mol": 0.0}
{"conformer": "2", "shape": "C1-P2-C4-C5 56°; P2-C4-C5-O6 -86°; C4-C5-O7-H28 180°; C12-C13-C14-O15 178°; C13-C14-O16-C17 177°", "relative_energy_kj_per_mol": 1.6}
{"conformer": "3", "shape": "C1-P2-C4-C5 50°; P2-C4-C5-O6 82°; C4-C5-O7-H28 180°; C12-C13-C14-O15 178°; C13-C14-O16-C17 176°", "relative_energy_kj_per_mol": 12.5}
{"conformer": "4", "shape": "C1-P2-C4-C5 51°; P2-C4-C5-O6 -90°; C4-C5-O7-H28 -179°; C12-C13-C14-O15 0°; C13-C14-O16-C17 174°", "relative_energy_kj_per_mol": 13.3}
{"conformer": "5", "shape": "C1-P2-C4-C5 55°; P2-C4-C5-O6 -88°; C4-C5-O7-H28 -180°; C12-C13-C14-O15 -178°; C13-C14-O16-C17 178°", "relative_energy_kj_per_mol": 15.3}

CP(C)[C@]1(C(=O)O)C[C@@H]2NCC[C@@]21C(=O)Oc1cnns1

{"conformer": "1", "shape": "C1-P2-C4-C5 -52°; P2-C4-C5-O6 83°; C4-C5-O7-H28 178°; C12-C13-C14-O15 134°; C13-C14-O16-C17 -172°", "relative_energy_kj_per_mol": 0.0}
{"conformer": "2", "shape": "C1-P2-C4-C5 -55°; P2-C4-C5-O6 -99°; C4-C5-O7-H28 180°; C12-C13-C14-O15 -22°; C13-C14-O16-C17 171°", "relative_energy_kj_per_mol": 1.8}
{"conformer": "3", "shape": "C1-P2-C4-C5 -50°; P2-C4-C5-O6 86°; C4-C5-O7-H28 178°; C12-C13-C14-O15 130°; C13-C14-O16-C17 -171°", "relative_energy_kj_per_mol": 7.1}
{"conformer": "4", "shape": "C1-P2-C4-C5 -51°; P2-C4-C5-O6 -98°; C4-C5-O7-H28 -180°; C12-C13-C14-O15 -16°; C13-C14-O16-C17 167°", "relative_energy_kj_per_mol": 8.6}
{"conformer": "5", "shape": "C1-P2-C4-C5 -51°; P2-C4-C5-O6 -1°; C4-C5-O7-H28 180°; C12-C13-C14-O15 83°; C13-C14-O16-C17 -175°", "relative_energy_kj_per_mol": 12.1}